## Computed tautomers (gas phase, 298.15 K, from a machine-learned potential, ±3 kJ/mol)

tautomer A,tautomer B,ΔH (A to B) (kJ/mol),ΔG (A to B) (kJ/mol),B at equilibrium (%)
S=C1C=Cc2cc(Cc3ccccc3)oc2C1,Sc1ccc2cc(Cc3ccccc3)oc2c1,-90,-92,>99
S=C1C=Cc2cc(Cl)oc2C1,Sc1ccc2cc(Cl)oc2c1,-91,-93,>99